**Bonds broken and formed (calculated, isolated molecules, 298.15 K, bond dissociation enthalpies in kcal/mol, ±0.5 kcal/mol)**

CN1CCC(O)CC1 + CCl -> CC + OC1CCN(Cl)CC1
Broken: C-N in CN1CCC(O)CC1 80.7, C-Cl in CCl 83.6
Formed: C-C in CC 90.0, N-Cl in OC1CCN(Cl)CC1 59.1
ΔH = 164.3 - 149.1 = 15.2 kcal/mol